Calculated conformers (gas phase, atoms numbered as in the SMILES, hydrogens last, ±0.1 kcal/mol)

**CS(=O)(=O)c1cc(CN)co1**

conformer: shape | ΔE (kcal/mol)
1: C1-S2-C5-C6 110°; C6-C7-C8-N9 -52°; C7-C8-N9-H18 -66° | 0.00
2: C1-S2-C5-C6 113°; C6-C7-C8-N9 66°; C7-C8-N9-H18 54° | 0.24
3: C1-S2-C5-C6 113°; C6-C7-C8-N9 79°; C7-C8-N9-H18 -55° | 1.29
4: C1-S2-C5-C6 116°; C6-C7-C8-N9 95°; C7-C8-N9-H18 -56° | 1.32

**CC[C@H]1S[C@@H](CN)Sc2cccc(NO)c21**

1: C1-C2-C3-S4 167°; S4-C5-C6-N7 65°; C5-C6-N7-H26 64°; C12-C13-N14-O15 11°; C13-N14-O15-H32 -120° | 0.00
2: C1-C2-C3-S4 60°; S4-C5-C6-N7 -168°; C5-C6-N7-H26 62°; C12-C13-N14-O15 12°; C13-N14-O15-H32 -122° | 1.01
3: C1-C2-C3-S4 167°; S4-C5-C6-N7 -165°; C5-C6-N7-H26 -66°; C12-C13-N14-O15 11°; C13-N14-O15-H32 -120° | 1.12
4: C1-C2-C3-S4 60°; S4-C5-C6-N7 -55°; C5-C6-N7-H26 64°; C12-C13-N14-O15 13°; C13-N14-O15-H32 -121° | 1.13
5: C1-C2-C3-S4 61°; S4-C5-C6-N7 -165°; C5-C6-N7-H26 -66°; C12-C13-N14-O15 -13°; C13-N14-O15-H32 122° | 1.43

**CC#C[C@](N)(O)CN(C)C**

1: C3-C4-N5-H14 -50°; C3-C4-O6-H16 -92°; C3-C4-C7-N8 80°; C4-C7-N8-C9 -87°; hydrogen bond O6-H···N8 2.05 Å | 0.00
2: C3-C4-N5-H14 153°; C3-C4-O6-H16 79°; C3-C4-C7-N8 -168°; C4-C7-N8-C9 -89° | 1.30
3: C3-C4-N5-H14 -173°; C3-C4-O6-H16 -165°; C3-C4-C7-N8 174°; C4-C7-N8-C9 -130°; hydrogen bond O6-H···N8 2.24 Å | 1.59
4: C3-C4-N5-H14 -62°; C3-C4-O6-H16 46°; C3-C4-C7-N8 -174°; C4-C7-N8-C9 -92° | 1.75
5: C3-C4-N5-H14 -36°; C3-C4-O6-H16 155°; C3-C4-C7-N8 -73°; C4-C7-N8-C9 -149°; hydrogen bond N5-H···N8 2.30 Å | 1.98

**CS[C@H]1CCCC[C@H]1C(C)C**

1: C1-S2-C3-C4 74°; C7-C8-C9-C10 174°; S2 on C3 axial; C9 on C8 equatorial | 0.00
2: C1-S2-C3-C4 73°; C7-C8-C9-C10 -89°; S2 on C3 axial; C9 on C8 equatorial | 2.15
3: C1-S2-C3-C4 69°; C7-C8-C9-C10 47°; S2 on C3 axial; C9 on C8 equatorial | 2.29
4: C1-S2-C3-C4 76°; C7-C8-C9-C10 -54°; S2 on C3 equatorial; C9 on C8 axial | 4.08
5: C1-S2-C3-C4 -84°; C7-C8-C9-C10 -175°; S2 on C3 axial; C9 on C8 equatorial | 4.32